**Reaction enthalpies from bond strengths (calculated, isolated molecules, 298.15 K, bond dissociation enthalpies in kcal/mol, machine-learned potential, ±0.5 kcal/mol)**

NS(=O)(=O)CBr + OO -> O=S(=O)(O)CBr + NO: ΔH -25.2 kcal/mol
  broken: S-N in NS(=O)(=O)CBr 79.6, O-O in OO 50.1
  formed: S-O in O=S(=O)(O)CBr 91.3, N-O in NO 63.6